# Vibrations (calculated, gas phase, harmonic)

## C=CC/C=C/[C@@H]1C[C@H]1OC(C)=O, C10H14O2

Frequencies (harmonic, cm-1): 25, 41, 55, 61, 82, 94, 129, 130, 200, 259, 291, 361, 389, 397, 450, 496, 498, 606, 645, 664, 811, 838, 859, 894, 924, 935, 937, 959, 987, 997, 1021, 1032, 1047, 1065, 1072, 1092, 1101, 1131, 1173, 1197, 1230, 1251, 1277, 1287, 1311, 1324, 1330, 1371, 1409, 1436, 1456, 1481, 1482, 1488, 1500, 1690, 1723, 1808, 3026, 3066, 3073, 3126, 3141, 3142, 3143, 3150, 3153, 3175, 3182, 3195, 3236, 3247
Zero-point energy: 573 kJ/mol
Entropy at 298.15 K (vibrations below 60 cm^-1 counted as 60): 494.5 J/(mol K)
Rotational constants (GHz): 2.526, 0.281, 0.267

## C=CC/C=C\[C@@H]1C[C@@H]1OC(C)=O, C10H14O2

Frequencies (harmonic, cm-1): 22, 42, 60, 76, 78, 92, 135, 165, 213, 284, 304, 371, 410, 442, 454, 550, 598, 619, 648, 681, 773, 809, 827, 852, 900, 933, 934, 957, 986, 992, 1019, 1029, 1051, 1053, 1070, 1083, 1114, 1125, 1166, 1178, 1230, 1247, 1273, 1284, 1309, 1326, 1348, 1396, 1415, 1448, 1457, 1480, 1481, 1488, 1493, 1688, 1702, 1806, 3044, 3064, 3093, 3140, 3142, 3143, 3147, 3149, 3164, 3172, 3181, 3198, 3236, 3244
Zero-point energy: 575 kJ/mol
Entropy at 298.15 K (vibrations below 60 cm^-1 counted as 60): 484.9 J/(mol K)
Rotational constants (GHz): 1.360, 0.562, 0.453

## C=CC/C=C\[C@@H]1C[C@H]1OC(C)=O, C10H14O2

Frequencies (harmonic, cm-1): 26, 34, 46, 69, 78, 97, 134, 169, 217, 268, 317, 346, 416, 432, 466, 546, 591, 608, 627, 662, 749, 822, 841, 891, 917, 936, 936, 960, 982, 994, 1017, 1028, 1050, 1057, 1072, 1089, 1096, 1102, 1152, 1182, 1233, 1245, 1274, 1278, 1320, 1325, 1358, 1401, 1415, 1444, 1457, 1481, 1488, 1494, 1498, 1688, 1701, 1805, 3033, 3067, 3067, 3142, 3142, 3143, 3148, 3154, 3171, 3174, 3182, 3189, 3240, 3245
Zero-point energy: 574 kJ/mol
Entropy at 298.15 K (vibrations below 60 cm^-1 counted as 60): 485.6 J/(mol K)
Rotational constants (GHz): 1.336, 0.564, 0.478

## C=CC/C=C/[C@@H]1C[C@@H]1OC(F)(F)F, C9H11F3O

Frequencies (harmonic, cm-1): 28, 33, 52, 71, 103, 120, 151, 198, 232, 335, 344, 365, 428, 438, 447, 476, 566, 608, 648, 673, 700, 791, 819, 834, 866, 911, 930, 936, 957, 991, 1020, 1031, 1055, 1063, 1085, 1131, 1134, 1172, 1192, 1203, 1238, 1251, 1270, 1292, 1310, 1316, 1329, 1331, 1407, 1425, 1456, 1481, 1497, 1690, 1723, 3028, 3075, 3140, 3142, 3152, 3152, 3153, 3169, 3192, 3236, 3250
Zero-point energy: 490 kJ/mol
Entropy at 298.15 K (vibrations below 60 cm^-1 counted as 60): 482.8 J/(mol K)
Rotational constants (GHz): 1.496, 0.336, 0.297

## C=CC/C=C\[C@@H]1C[C@H]1OC(F)(F)F, C9H11F3O

Frequencies (harmonic, cm-1): 14, 17, 33, 71, 114, 122, 177, 200, 264, 315, 322, 388, 436, 459, 487, 532, 586, 602, 618, 642, 692, 752, 826, 846, 902, 909, 938, 943, 955, 994, 999, 1022, 1043, 1059, 1089, 1101, 1114, 1162, 1184, 1206, 1225, 1247, 1272, 1292, 1301, 1325, 1329, 1349, 1415, 1449, 1463, 1486, 1500, 1691, 1717, 3027, 3069, 3134, 3147, 3153, 3157, 3163, 3186, 3206, 3242, 3252
Zero-point energy: 490 kJ/mol
Entropy at 298.15 K (vibrations below 60 cm^-1 counted as 60): 477.5 J/(mol K)
Rotational constants (GHz): 1.106, 0.493, 0.387